## Electron affinities of radicals, computed (isolated molecules, 298.15 K, ±0.02 eV)

radical	anion	electron affinity (eV)
COCCC(C)OC(=O)[CH]NC(C)=O	COCCC(C)OC(=O)[CH-]NC(C)=O	1.785
[CH2]C(=O)OC(C)CCOC	[CH2-]C(=O)OC(C)CCOC	1.815
[CH2]C(=O)NCC(=O)OC(C)CCOC	[CH2-]C(=O)NCC(=O)OC(C)CCOC	1.827
COCCC(=O)OC(C)CCC[O]	COCCC(=O)OC(C)CCC[O-]	2.085
COC[CH]C(=O)OC(C)CCCl	COC[CH-]C(=O)OC(C)CCCl	2.097
COC[CH]C(=O)OC(C)CCCO	COC[CH-]C(=O)OC(C)CCCO	2.244
COCCC(C)OC(=O)C[N]C(C)=O	COCCC(C)OC(=O)C[N-]C(C)=O	2.929